Computed reaction enthalpies from bond strengths (isolated molecules, 298.15 K, bond dissociation enthalpies in kJ/mol, ±2 kJ/mol)

COC(=O)CC=Cc1cccc(O)c1 + hydrogen ([H][H]) → O=CCC=Cc1cccc(O)c1 + methanol (CO): ΔH 43.6 kJ/mol
  broken: C-O in COC(=O)CC=Cc1cccc(O)c1 419.2, H-H in hydrogen ([H][H]) 435.4
  formed: C-H in O=CCC=Cc1cccc(O)c1 372.9, O-H in methanol (CO) 438.1

C#CN1CCOC(c2ccccc2)C1 + hydrogen chloride (Cl) → chlorobenzene (Clc1ccccc1) + C#CN1CCOCC1: ΔH 43.9 kJ/mol
  broken: C-C in C#CN1CCOC(c2ccccc2)C1 425.7, Cl-H in hydrogen chloride (Cl) 431.1
  formed: C-Cl in chlorobenzene (Clc1ccccc1) 405.4, C-H in C#CN1CCOCC1 407.5

CC(=O)NCC(O)CCC(N)=O + hydrogen sulfide (S) → NC(=O)CCS + CC(=O)NCCO: ΔH 41.8 kJ/mol
  broken: C-C in CC(=O)NCC(O)CCC(N)=O 365.7, S-H in hydrogen sulfide (S) 380.5
  formed: C-S in NC(=O)CCS 317.7, C-H in CC(=O)NCCO 386.7